Conformers (calculated, gas phase, atoms numbered as in the SMILES, hydrogens last, from a machine-learned potential, ±0.1 kcal/mol)

C#CC/C=C/[C@H](N)OC=C:

| conformer | shape | relative energy (kcal/mol) |
| --- | --- | --- |
| 1 | C2-C3-C4-C5 -124°; C4-C5-C6-N7 -19°; C5-C6-N7-H17 -178°; C5-C6-O8-C9 -163°; C6-O8-C9-C10 3° | 0.00 |
| 2 | C2-C3-C4-C5 -122°; C4-C5-C6-N7 129°; C5-C6-N7-H17 -178°; C5-C6-O8-C9 -164°; C6-O8-C9-C10 2° | 0.16 |
| 3 | C2-C3-C4-C5 2°; C4-C5-C6-N7 -116°; C5-C6-N7-H17 -172°; C5-C6-O8-C9 -165°; C6-O8-C9-C10 2° | 0.48 |
| 4 | C2-C3-C4-C5 2°; C4-C5-C6-N7 -111°; C5-C6-N7-H17 -174°; C5-C6-O8-C9 -79°; C6-O8-C9-C10 3° | 0.65 |
| 5 | C2-C3-C4-C5 1°; C4-C5-C6-N7 -123°; C5-C6-N7-H17 -56°; C5-C6-O8-C9 -71°; C6-O8-C9-C10 172° | 1.22 |

C=CC/C=C\OCC(=C)c1ccc(N)cc1:

| conformer | shape | relative energy (kcal/mol) |
| --- | --- | --- |
| 1 | C1-C2-C3-C4 9°; C2-C3-C4-C5 -111°; C4-C5-O6-C7 140°; C5-O6-C7-C8 -167°; O6-C7-C8-C9 -128° | 0.00 |
| 2 | C1-C2-C3-C4 6°; C2-C3-C4-C5 -106°; C4-C5-O6-C7 167°; C5-O6-C7-C8 -78°; O6-C7-C8-C9 -6° | 0.01 |
| 3 | C1-C2-C3-C4 -118°; C2-C3-C4-C5 112°; C4-C5-O6-C7 178°; C5-O6-C7-C8 -63°; O6-C7-C8-C9 132° | 0.56 |
| 4 | C1-C2-C3-C4 117°; C2-C3-C4-C5 106°; C4-C5-O6-C7 151°; C5-O6-C7-C8 -177°; O6-C7-C8-C9 -128° | 0.75 |
| 5 | C1-C2-C3-C4 -119°; C2-C3-C4-C5 -106°; C4-C5-O6-C7 -173°; C5-O6-C7-C8 -180°; O6-C7-C8-C9 -2° | 1.00 |

COc1ccc(/C(=N\O)S(C)(=O)=O)cn1:

| conformer | shape | relative energy (kcal/mol) |
| --- | --- | --- |
| 1 | C1-O2-C3-C4 178°; C5-C6-C7-N8 137°; C7-N8-O9-H21 -177°; C6-C7-S10-C11 -174° | 0.00 |
| 2 | C1-O2-C3-C4 -180°; C5-C6-C7-N8 -49°; C7-N8-O9-H21 -178°; C6-C7-S10-C11 -180° | 0.19 |
| 3 | C1-O2-C3-C4 -179°; C5-C6-C7-N8 -88°; C7-N8-O9-H21 -180°; C6-C7-S10-C11 -179° | 1.13 |
| 4 | C1-O2-C3-C4 -179°; C5-C6-C7-N8 -129°; C7-N8-O9-H21 177°; C6-C7-S10-C11 66° | 1.63 |
| 5 | C1-O2-C3-C4 -179°; C5-C6-C7-N8 50°; C7-N8-O9-H21 176°; C6-C7-S10-C11 65° | 1.97 |

O[C@@H]1CC[C@H](C(F)F)CC1:

| conformer | shape | relative energy (kcal/mol) |
| --- | --- | --- |
| 1 | H11-O1-C2-C3 -61°; C4-C5-C6-F7 177°; O1 on C2 axial; C6 on C5 equatorial | 0.00 |
| 2 | H11-O1-C2-C3 -179°; C4-C5-C6-F7 60°; O1 on C2 axial; C6 on C5 equatorial | 0.69 |
| 3 | H11-O1-C2-C3 -65°; C4-C5-C6-F7 57° | 5.54 |
| 4 | H11-O1-C2-C3 -173°; C4-C5-C6-F7 -180° | 6.06 |
| 5 | H11-O1-C2-C3 70°; C4-C5-C6-F7 -63° | 6.43 |

COCONc1ccc(C(C)=O)c(CNc2cocn2)c1C(C)=O:

| conformer | shape | relative energy (kcal/mol) |
| --- | --- | --- |
| 1 | C1-O2-C3-O4 68°; O2-C3-O4-N5 64°; C3-O4-N5-C6 83°; O4-N5-C6-C7 17°; C8-C9-C10-C11 -20°; hydrogen bond N5-H···O24 2.17 Å; hydrogen bond N15-H···O12 2.16 Å | 0.00 |
| 2 | C1-O2-C3-O4 67°; O2-C3-O4-N5 70°; C3-O4-N5-C6 146°; O4-N5-C6-C7 -34°; C8-C9-C10-C11 -21°; hydrogen bond N5-H···O24 1.89 Å; hydrogen bond N15-H···O12 2.03 Å | 0.97 |
| 3 | C1-O2-C3-O4 172°; O2-C3-O4-N5 -70°; C3-O4-N5-C6 -152°; O4-N5-C6-C7 16°; C8-C9-C10-C11 -20°; hydrogen bond N5-H···O24 2.19 Å; hydrogen bond N15-H···O12 2.15 Å | 1.54 |
| 4 | C1-O2-C3-O4 173°; O2-C3-O4-N5 -77°; C3-O4-N5-C6 125°; O4-N5-C6-C7 -40°; C8-C9-C10-C11 -22°; hydrogen bond N5-H···O24 1.90 Å; hydrogen bond N15-H···O12 2.04 Å | 2.79 |
| 5 | C1-O2-C3-O4 -88°; O2-C3-O4-N5 79°; C3-O4-N5-C6 -121°; O4-N5-C6-C7 22°; C8-C9-C10-C11 141°; hydrogen bond N5-H···O24 2.07 Å | 4.02 |

O=C[C@H]1C[C@H](CCSc2cccc(O)c2)CS[C@@H]1OC(F)(F)F:

| conformer | shape | relative energy (kcal/mol) |
| --- | --- | --- |
| 1 | O1-C2-C3-C4 -134°; C4-C5-C6-C7 168°; C5-C6-C7-S8 -59°; C6-C7-S8-C9 90°; C7-S8-C9-C10 68°; C2 on C3 axial; C6 on C5 equatorial; O19 on C18 axial; hydrogen bond O14-H···O1 2.11 Å | 0.00 |
| 2 | O1-C2-C3-C4 -150°; C4-C5-C6-C7 69°; C5-C6-C7-S8 67°; C6-C7-S8-C9 -94°; C7-S8-C9-C10 130°; C2 on C3 axial; C6 on C5 equatorial; O19 on C18 axial | 1.26 |
| 3 | O1-C2-C3-C4 -153°; C4-C5-C6-C7 58°; C5-C6-C7-S8 51°; C6-C7-S8-C9 55°; C7-S8-C9-C10 59°; C2 on C3 axial; C6 on C5 equatorial; O19 on C18 axial | 2.58 |
| 4 | O1-C2-C3-C4 18°; C4-C5-C6-C7 68°; C5-C6-C7-S8 -176°; C6-C7-S8-C9 68°; C7-S8-C9-C10 -161°; C2 on C3 axial; C6 on C5 equatorial; O19 on C18 axial | 2.59 |
| 5 | O1-C2-C3-C4 -151°; C4-C5-C6-C7 173°; C5-C6-C7-S8 -173°; C6-C7-S8-C9 62°; C7-S8-C9-C10 -127°; C2 on C3 axial; C6 on C5 equatorial; O19 on C18 axial | 3.85 |